Bonds broken and formed, computed (gas phase, 298.15 K, bond dissociation enthalpies in kJ/mol, ±2 kJ/mol):

O=C(O)COc1cccc(Br)c1 + hydrogen ([H][H]) -> O=C(O)CO + bromobenzene (Brc1ccccc1): ΔH -68 kJ/mol
  broken: O-C in O=C(O)COc1cccc(Br)c1 425, H-H in hydrogen ([H][H]) 435
  formed: O-H in O=C(O)CO 456, C-H in bromobenzene (Brc1ccccc1) 472

O=C(O)COc1cccc([N+](=O)[O-])c1 + chlorine (ClCl) -> O=C(O)COc1cccc([N+](=O)[O-])c1Cl + hydrogen chloride (Cl): ΔH -82 kJ/mol
  broken: C-H in O=C(O)COc1cccc([N+](=O)[O-])c1 482, Cl-Cl in chlorine (ClCl) 242
  formed: C-Cl in O=C(O)COc1cccc([N+](=O)[O-])c1Cl 375, H-Cl in hydrogen chloride (Cl) 431